Effects of one substituent, calculated (gas phase, 298.15 K, ±0.6 kcal/mol)

**Bond dissociation enthalpy**

substituent,molecule,product,bond dissociation enthalpy (kcal/mol)
4-aminophenyl,Nc1ccc(C2=CC(Br)C2)cc1,Nc1ccc(C2=C[C](Br)C2)cc1 + [H],87.3
mercapto,SC1=CC(Br)C1,SC1=C[C](Br)C1 + [H],91.5
H,BrC1C=CC1,Br[C]1C=CC1 + [H],91.1
4-pyridyl,BrC1C=C(c2ccncc2)C1,Br[C]1C=C(c2ccncc2)C1 + [H],86.4
methylthio,CSC1=CC(Br)C1,CSC1=C[C](Br)C1 + [H],91.5
methoxymethyl,COCC1=CC(Br)C1,COCC1=C[C](Br)C1 + [H],91.9

**Proton affinity**

substituent,molecule,product,proton affinity (kcal/mol)
benzyl,N#Cc1ncc(Cc2ccccc2)cn1,N#Cc1ncc(Cc2ccccc2)c[nH+]1,207.0
cyano,N#Cc1cnc(C#N)nc1,N#Cc1cnc(C#N)[nH+]c1,186.9
ethyl,CCc1cnc(C#N)nc1,CCc1cnc(C#N)[nH+]c1,203.8
isopropyl,CC(C)c1cnc(C#N)nc1,CC(C)c1cnc(C#N)[nH+]c1,204.9
methoxycarbonyl,COC(=O)c1cnc(C#N)nc1,COC(=O)c1cnc(C#N)[nH+]c1,199.0
methyl,Cc1cnc(C#N)nc1,Cc1cnc(C#N)[nH+]c1,202.6
hydroxymethyl,N#Cc1ncc(CO)cn1,N#Cc1ncc(CO)c[nH+]1,205.2
formyl,N#Cc1ncc(C=O)cn1,N#Cc1ncc(C=O)c[nH+]1,194.3
methoxy,COc1cnc(C#N)nc1,COc1cnc(C#N)[nH+]c1,203.4
amino,N#Cc1ncc(N)cn1,N#Cc1ncc(N)c[nH+]1,206.1
dimethylamino,CN(C)c1cnc(C#N)nc1,CN(C)c1cnc(C#N)[nH+]c1,212.1
methylsulfonyl,CS(=O)(=O)c1cnc(C#N)nc1,CS(=O)(=O)c1cnc(C#N)[nH+]c1,193.0
cyclopropyl,N#Cc1ncc(C2CC2)cn1,N#Cc1ncc(C2CC2)c[nH+]1,205.5
trifluoromethyl,N#Cc1ncc(C(F)(F)F)cn1,N#Cc1ncc(C(F)(F)F)c[nH+]1,190.9
methylthio,CSc1cnc(C#N)nc1,CSc1cnc(C#N)[nH+]c1,203.7
tert-butyl,CC(C)(C)c1cnc(C#N)nc1,CC(C)(C)c1cnc(C#N)[nH+]c1,206.3
acetamido,CC(=O)Nc1cnc(C#N)nc1,CC(=O)Nc1cnc(C#N)[nH+]c1,206.9
chloro,N#Cc1ncc(Cl)cn1,N#Cc1ncc(Cl)c[nH+]1,194.4
carbamoyl,N#Cc1ncc(C(N)=O)cn1,N#Cc1ncc(C(N)=O)c[nH+]1,198.7
hydroxy,N#Cc1ncc(O)cn1,N#Cc1ncc(O)c[nH+]1,199.9
fluoro,N#Cc1ncc(F)cn1,N#Cc1ncc(F)c[nH+]1,192.4
acetoxy,CC(=O)Oc1cnc(C#N)nc1,CC(=O)Oc1cnc(C#N)[nH+]c1,202.2
acetyl,CC(=O)c1cnc(C#N)nc1,CC(=O)c1cnc(C#N)[nH+]c1,198.2
phenyl,N#Cc1ncc(-c2ccccc2)cn1,N#Cc1ncc(-c2ccccc2)c[nH+]1,205.2
nitro,N#Cc1ncc([N+](=O)[O-])cn1,N#Cc1ncc([N+](=O)[O-])c[nH+]1,186.3
mercapto,N#Cc1ncc(S)cn1,N#Cc1ncc(S)c[nH+]1,199.6
bromo,N#Cc1ncc(Br)cn1,N#Cc1ncc(Br)c[nH+]1,195.3
ethynyl,C#Cc1cnc(C#N)nc1,C#Cc1cnc(C#N)[nH+]c1,198.3
H,N#Cc1ncccn1,N#Cc1nccc[nH+]1,198.7
carboxy,N#Cc1ncc(C(=O)O)cn1,N#Cc1ncc(C(=O)O)c[nH+]1,196.0
aminomethyl,N#Cc1ncc(CN)cn1,N#Cc1ncc(CN)c[nH+]1,206.7
vinyl,C=Cc1cnc(C#N)nc1,C=Cc1cnc(C#N)[nH+]c1,202.5